# Conformers (calculated, isolated molecules, atoms numbered as in the SMILES, hydrogens last, ±0.1 kcal/mol)

## c1ccc(COc2cscn2)cc1

conformer: shape, relative energy (kcal/mol)
1: C3-C4-C5-O6 69°; C4-C5-O6-C7 70°; C5-O6-C7-C8 -156°, 0.00
2: C3-C4-C5-O6 61°; C4-C5-O6-C7 71°; C5-O6-C7-C8 -164°, 0.01
3: C3-C4-C5-O6 89°; C4-C5-O6-C7 180°; C5-O6-C7-C8 -179°, 0.64
4: C3-C4-C5-O6 -151°; C4-C5-O6-C7 -179°; C5-O6-C7-C8 179°, 0.72

## c1ccc(COc2ncccn2)cc1

1: C3-C4-C5-O6 118°; C4-C5-O6-C7 -76°; C5-O6-C7-N8 174°, 0.00
2: C3-C4-C5-O6 156°; C4-C5-O6-C7 178°; C5-O6-C7-N8 1°, 0.34

## c1ccc(COc2nncc3c2CCC3)cc1

1: C3-C4-C5-O6 75°; C4-C5-O6-C7 80°; C5-O6-C7-N8 7°, 0.00
2: C3-C4-C5-O6 74°; C4-C5-O6-C7 80°; C5-O6-C7-N8 5°, 0.02
3: C3-C4-C5-O6 77°; C4-C5-O6-C7 80°; C5-O6-C7-N8 7°, 0.03
4: C3-C4-C5-O6 -89°; C4-C5-O6-C7 180°; C5-O6-C7-N8 1°, 0.44
5: C3-C4-C5-O6 -130°; C4-C5-O6-C7 -179°; C5-O6-C7-N8 0°, 0.51

## c1ccc(CS[C@]23CCC[C@@H]2CCC3)cc1

1: C3-C4-C5-S6 66°; C4-C5-S6-C7 62°; C5-S6-C7-C8 -85°, 0.00
2: C3-C4-C5-S6 131°; C4-C5-S6-C7 -77°; C5-S6-C7-C8 -71°, 0.36
3: C3-C4-C5-S6 -139°; C4-C5-S6-C7 85°; C5-S6-C7-C8 -65°, 0.47
4: C3-C4-C5-S6 93°; C4-C5-S6-C7 165°; C5-S6-C7-C8 -76°, 0.77

## c1ccc(CS[C@@]23CCCCC[C@@H]2CCCC3)cc1

1: C3-C4-C5-S6 58°; C4-C5-S6-C7 65°; C5-S6-C7-C8 -81°; S6 on C7 axial; C8 on C7 equatorial; C12 on C13 axial, 0.00
2: C3-C4-C5-S6 -125°; C4-C5-S6-C7 65°; C5-S6-C7-C8 47°; S6 on C7 axial; C8 on C7 equatorial; C12 on C13 axial, 0.37
3: C3-C4-C5-S6 -55°; C4-C5-S6-C7 -69°; C5-S6-C7-C8 80°; S6 on C7 axial; C8 on C7 equatorial; C12 on C13 axial, 0.44
4: C3-C4-C5-S6 -87°; C4-C5-S6-C7 -169°; C5-S6-C7-C8 75°; S6 on C7 axial; C8 on C7 equatorial; C12 on C13 axial, 1.45

## c1ccc(CS[C@@]23CCCCC[C@H]2CCCC3)cc1

1: C3-C4-C5-S6 127°; C4-C5-S6-C7 -66°; C5-S6-C7-C8 77°; S6 on C7 axial; C8 on C7 equatorial; C12 on C13 equatorial, 0.00
2: C3-C4-C5-S6 -130°; C4-C5-S6-C7 70°; C5-S6-C7-C8 46°; S6 on C7 axial; C8 on C7 equatorial; C12 on C13 equatorial, 0.42
3: C3-C4-C5-S6 -90°; C4-C5-S6-C7 180°; C5-S6-C7-C8 54°; S6 on C7 axial; C8 on C7 equatorial; C12 on C13 equatorial, 0.93
4: C3-C4-C5-S6 -54°; C4-C5-S6-C7 -68°; C5-S6-C7-C8 77°, 3.50